## Reaction enthalpies from bond strengths (computed, gas phase, 298.15 K, bond dissociation enthalpies in kJ/mol, ±2 kJ/mol)

CC(=O)CCC(=O)NO + ammonia (N) -> NCCC(=O)NO + acetaldehyde (CC=O)
Broken: C-C in CC(=O)CCC(=O)NO 363.1, N-H in ammonia (N) 448.6
Formed: C-N in NCCC(=O)NO 371.8, C-H in acetaldehyde (CC=O) 372.9
ΔH = 811.7 - 744.7 = 67.0 kJ/mol